Calculated effects of one substituent (gas phase, 298.15 K, ±0.02 eV)

Bond dissociation enthalpy

| substituent | molecule | product | bond dissociation enthalpy (eV) |
| --- | --- | --- | --- |
| dimethylamino | CN(C)C(N)C(=O)OCCc1ccccc1 | CN(C)[CH]C(=O)OCCc1ccccc1 + [NH2] | 3.040 |
| carbamoyl | NC(=O)C(N)C(=O)OCCc1ccccc1 | NC(=O)[CH]C(=O)OCCc1ccccc1 + [NH2] | 3.423 |
| acetyl | CC(=O)C(N)C(=O)OCCc1ccccc1 | CC(=O)[CH]C(=O)OCCc1ccccc1 + [NH2] | 3.474 |
| ethyl | CCC(N)C(=O)OCCc1ccccc1 | CC[CH]C(=O)OCCc1ccccc1 + [NH2] | 3.488 |
| methoxycarbonyl | COC(=O)C(N)C(=O)OCCc1ccccc1 | COC(=O)[CH]C(=O)OCCc1ccccc1 + [NH2] | 3.591 |
| aminomethyl | NCC(N)C(=O)OCCc1ccccc1 | NC[CH]C(=O)OCCc1ccccc1 + [NH2] | 3.612 |
| acetoxy | CC(=O)OC(N)C(=O)OCCc1ccccc1 | CC(=O)O[CH]C(=O)OCCc1ccccc1 + [NH2] | 3.677 |
| trifluoromethyl | NC(C(=O)OCCc1ccccc1)C(F)(F)F | [NH2] + O=C([CH]C(F)(F)F)OCCc1ccccc1 | 3.727 |

| substituent | molecule | product | bond dissociation enthalpy (eV) |
| --- | --- | --- | --- |
| vinyl | C#CCC(O)CC=C | C#CCC(O)[CH]C=C + [H] | 3.840 |
| phenyl | C#CCC(O)Cc1ccccc1 | C#CCC(O)[CH]c1ccccc1 + [H] | 3.910 |
| amino | C#CCC(O)CN | C#CCC(O)[CH]N + [H] | 4.038 |
| methoxycarbonyl | C#CCC(O)CC(=O)OC | C#CCC(O)[CH]C(=O)OC + [H] | 4.248 |
| ethyl | C#CCC(O)CCC | C#CCC(O)[CH]CC + [H] | 4.359 |
| benzyl | C#CCC(O)CCc1ccccc1 | C#CCC(O)[CH]Cc1ccccc1 + [H] | 4.370 |
| hydroxymethyl | C#CCC(O)CCO | C#CCC(O)[CH]CO + [H] | 4.396 |
| fluoro | C#CCC(O)CF | C#CCC(O)[CH]F + [H] | 4.402 |

Deprotonation enthalpy

| substituent | molecule | product | deprotonation enthalpy (eV) |
| --- | --- | --- | --- |
| methylsulfonyl | CS(=O)(=O)NC(=O)NCN | CS(=O)(=O)NC(=O)[N-]CN | 14.874 |
| dihydroxyboryl | NCNC(=O)NB(O)O | NC[N-]C(=O)NB(O)O | 14.939 |
| difluoromethyl | NCNC(=O)NC(F)F | NC[N-]C(=O)NC(F)F | 14.967 |
| cyanomethyl | N#CCNC(=O)NCN | N#CCNC(=O)[N-]CN | 15.038 |
| chloromethyl | NCNC(=O)NCCl | NC[N-]C(=O)NCCl | 15.071 |
| 2-oxopropyl | CC(=O)CNC(=O)NCN | CC(=O)CNC(=O)[N-]CN | 15.174 |
| fluoromethyl | NCNC(=O)NCF | NC[N-]C(=O)NCF | 15.207 |
| hydroxymethyl | NCNC(=O)NCO | NC[N-]C(=O)NCO | 15.231 |